Enthalpies of isomers, calculated (gas phase, 298.15 K, from a machine-learned potential, ±0.3 kcal/mol)

C8H15BO2:

isomer,ΔH relative to the lowest isomer listed (kcal/mol)
OB(O)[C@H]1CC[C@@H]2CCC[C@H]21,11.2
OB(O)[C@H]1CC[C@H]2CCC[C@@H]21,8.2
OB(O)[C@H]1CC[C@@H]2CCC[C@@H]21,1.0
OB(O)[C@H]1CC[C@H]2CCC[C@H]21,0.0

C13H14FN5O3:

isomer,ΔH relative to the lowest isomer listed (kcal/mol)
NC(=O)N1C[C@H](F)CC[C@@H]1OC(=O)c1ccnc2[nH]cnc12,2.7
NC(=O)N1C[C@H](F)CC[C@H]1OC(=O)c1ccnc2[nH]cnc12,0.0